Computed positions (Å) and forces (eV/Å, ±0.009), distorted molecules. Atoms in the order of the SMILES, hydrogens last

CC/C=C/c1cccc(CCl)c1:

Energy above the relaxed shape: 0.584 eV

{"atoms": ["C", "C", "C", "C", "C", "C", "C", "C", "C", "C", "Cl", "C", "H", "H", "H", "H", "H", "H", "H", "H", "H", "H", "H", "H", "H"],
 "positions": [[-1.473, 3.813, 0.885], [0.021, 3.305, 0.879], [0.013, 1.896, 0.249], [0.526, 0.865, 0.929], [0.595, -0.529, 0.474], [1.422, -1.425, 1.157], [1.533, -2.75, 0.752], [0.812, -3.203, -0.344], [-0.03, -2.329, -1.032], [-0.814, -2.81, -2.209], [0.045, -2.465, -3.751], [-0.134, -1.007, -0.618], [-2.039, 3.208, 1.592], [-1.489, 4.846, 1.227], [-1.983, 3.769, -0.077], [0.461, 3.35, 1.732], [0.515, 3.952, 0.084], [-0.406, 1.734, -0.74], [0.961, 1.059, 1.904], [1.986, -1.075, 2.012], [2.179, -3.427, 1.292], [0.895, -4.233, -0.666], [-1.776, -2.312, -2.284], [-0.961, -3.885, -2.18], [-0.802, -0.343, -1.153]],
 "forces": [[0.905, -0.107, 0.917], [-4.178, -0.279, -8.834], [0.535, 0.63, 1.299], [-0.022, -0.24, -0.132], [0.019, -0.023, 0.035], [0.005, -0.011, 0.015], [-0.003, -0.011, -0.022], [-0.007, -0.009, -0.005], [0.023, -0.024, 0.01], [0.002, -0.024, 0.007], [0.0, 0.002, -0.003], [-0.006, 0.021, 0.005], [-0.121, 0.058, -0.002], [-0.148, 0.06, 0.02], [0.396, -0.134, -0.056], [2.735, 0.232, 5.395], [-0.106, -0.494, 1.278], [-0.017, 0.344, 0.094], [0.01, -0.028, -0.007], [-0.005, 0.003, -0.006], [0.001, 0.002, 0.002], [-0.001, 0.012, 0.003], [-0.002, 0.007, -0.007], [-0.004, 0.012, -0.002], [-0.008, 0.001, -0.004]]}

NC(=O)CCCC(=O)O:

Energy above the relaxed shape: 9.692 eV

{"atoms": ["N", "C", "O", "C", "C", "C", "C", "O", "O", "H", "H", "H", "H", "H", "H", "H", "H", "H"],
 "positions": [[0.414, -2.844, 0.133], [1.016, -1.628, 0.246], [1.831, -1.032, 0.7], [0.575, -0.718, -0.986], [0.681, 1.013, -0.775], [0.204, 1.334, 0.369], [-1.487, 1.465, 0.467], [-2.015, 1.074, -0.511], [-1.818, 1.985, 1.641], [0.773, -3.391, 0.712], [-0.438, -2.983, -0.625], [0.586, -1.028, -1.945], [-0.829, -0.771, -1.102], [1.696, 0.809, -0.921], [0.162, 1.399, -1.434], [0.381, 0.982, 1.543], [0.332, 2.366, 0.682], [-2.622, 1.886, 1.668]],
 "forces": [[-4.745, 5.59, -6.201], [-9.01, -0.654, -11.63], [9.635, 2.879, 8.891], [-8.318, 2.126, 2.446], [7.363, -11.28, -2.328], [-6.711, 4.439, 14.87], [7.725, -1.183, -1.134], [-3.608, 0.226, -0.417], [11.586, 1.128, -1.106], [2.742, -7.279, 5.751], [3.479, 0.493, 3.272], [1.489, -1.123, -3.328], [3.33, -0.151, 0.715], [1.993, 1.886, -0.099], [-4.148, 3.507, -7.167], [0.379, -0.382, -3.361], [0.694, 0.866, -0.465], [-13.878, -1.088, 1.291]]}

C#CC/C=C\[C@H](OC=C)P(C)C:

Energy above the relaxed shape: 2.135 eV

{"atoms": ["C", "C", "C", "C", "C", "C", "O", "C", "C", "P", "C", "C", "H", "H", "H", "H", "H", "H", "H", "H", "H", "H", "H", "H", "H", "H", "H"],
 "positions": [[4.077, 1.272, -0.399], [2.857, 1.298, -0.569], [1.52, 1.416, -0.748], [0.767, 1.796, 0.511], [-0.21, 1.04, 1.135], [-0.78, -0.213, 0.839], [-0.028, -1.002, -0.144], [1.077, -1.677, 0.626], [1.43, -1.573, 1.803], [-2.539, 0.056, -0.021], [-2.949, -1.683, -0.344], [-2.009, 0.653, -1.684], [5.128, 1.188, -0.156], [1.196, 2.217, -1.522], [1.049, 0.524, -1.244], [1.041, 2.758, 0.969], [-0.701, 1.504, 1.977], [-1.044, -0.682, 1.666], [1.504, -2.384, -0.157], [1.009, -0.856, 2.59], [2.238, -2.095, 2.203], [-2.128, -2.223, -0.889], [-3.164, -2.218, 0.542], [-3.867, -1.673, -0.986], [-1.199, -0.099, -2.152], [-2.894, 0.775, -2.351], [-1.475, 1.588, -1.592]],
 "forces": [[-1.647, -0.124, 0.016], [6.642, -0.105, 0.599], [-5.82, 0.837, -2.181], [-1.403, -1.216, 1.058], [2.347, 3.763, -0.313], [-0.909, 0.488, -6.903], [1.619, -0.948, 4.099], [-3.011, -1.223, -9.987], [0.212, 2.832, 7.55], [0.711, 0.552, 0.714], [0.296, -0.171, -2.253], [1.469, -2.055, -1.074], [-0.708, 0.068, -0.258], [1.028, -0.767, 1.033], [0.618, 0.529, 0.841], [-0.182, -0.532, -0.282], [0.083, 0.251, 0.282], [-0.836, -2.835, 3.702], [-0.293, 1.018, 1.414], [0.35, -0.998, -1.525], [1.146, -1.043, 0.156], [-0.737, 0.528, 0.403], [-0.3, -0.41, 1.021], [0.716, -0.148, 0.507], [-2.005, 1.461, 0.792], [0.743, -0.16, 0.461], [-0.13, 0.406, 0.129]]}